# Torsional energies, computed (gas phase, the rest relaxed at each angle, atoms numbered as in the SMILES, hydrogens last, machine-learned potential, ±0.1 kcal/mol)

## CO/C=C/C(F)(F)F

C3-C4-C5-F6 angle (degrees)	torsional energy (kcal/mol)
0	0.0
15	0.2
30	0.8
45	1.5
60	1.8
75	1.5
90	0.8
105	0.2
120	0.0
135	0.2
150	0.7
165	1.5
180	1.8
195	1.5
210	0.7
225	0.2
240	0.0
255	0.2
270	0.8
285	1.5
300	1.8
315	1.5
330	0.8
345	0.2

## C[S@@](=O)CC(F)(F)F

S2-C4-C5-F6 angle (degrees)	torsional energy (kcal/mol)
0	2.2
15	1.4
30	0.5
45	0.1
60	0.1
75	0.4
90	1.3
105	2.1
120	2.2
135	1.4
150	0.5
165	0.1
180	0.0
195	0.4
210	1.3
225	2.1
240	2.2
255	1.4
270	0.5
285	0.1
300	0.0
315	0.4
330	1.3
345	2.1